## Conformers of OC[C@H](CCOc1nn[nH]n1)NCO[C@@H]1N[C@H]2CCO[C@H]2CS1 (calculated, isolated molecules, atoms numbered as in the SMILES, hydrogens last, from a machine-learned potential, ±0.1 kcal/mol)

{"conformer": "1", "shape": "H24-O1-C2-C3 70°; O1-C2-C3-C4 -178°; C2-C3-C4-C5 -70°; C3-C4-C5-O6 -177°; C4-C5-O6-C7 154°; hydrogen bond N16-H···N8 2.22 Å", "energy_above_the_lowest_kcal_per_mol": 0.00}
{"conformer": "2", "shape": "H24-O1-C2-C3 46°; O1-C2-C3-C4 56°; C2-C3-C4-C5 54°; C3-C4-C5-O6 168°; C4-C5-O6-C7 -179°", "energy_above_the_lowest_kcal_per_mol": 1.28}
{"conformer": "3", "shape": "H24-O1-C2-C3 36°; O1-C2-C3-C4 76°; C2-C3-C4-C5 -57°; C3-C4-C5-O6 -68°; C4-C5-O6-C7 178°; O14 on C15 equatorial; C18 on C17 axial; O20 on C21 equatorial; hydrogen bond O1-H···N12 2.12 Å", "energy_above_the_lowest_kcal_per_mol": 2.32}
{"conformer": "4", "shape": "H24-O1-C2-C3 62°; O1-C2-C3-C4 66°; C2-C3-C4-C5 -171°; C3-C4-C5-O6 -44°; C4-C5-O6-C7 -73°; hydrogen bond O1-H···O14 2.07 Å", "energy_above_the_lowest_kcal_per_mol": 2.55}
{"conformer": "5", "shape": "H24-O1-C2-C3 61°; O1-C2-C3-C4 52°; C2-C3-C4-C5 172°; C3-C4-C5-O6 -57°; C4-C5-O6-C7 -78°; O14 on C15 equatorial; C18 on C17 axial; O20 on C21 equatorial; hydrogen bond O1-H···O14 1.87 Å", "energy_above_the_lowest_kcal_per_mol": 2.86}